Relaxed molecules, calculated positions (Å). Atoms in the order of the SMILES, hydrogens last

atom	x (Å)	y (Å)	z (Å)
C1	-2.718	-1.274	-2.488
C2	-1.557	-1.458	-1.557
O3	-0.878	-2.440	-1.464
O4	-1.379	-0.330	-0.819
C5	-0.369	-0.249	0.112
C6	0.629	-1.072	0.465
C7	1.489	-0.265	1.420
C8	2.210	0.816	0.567
C9	1.041	1.739	0.126
C10	-0.193	1.077	0.802
C11	0.429	0.599	2.121
H12	-2.865	-2.182	-3.061
H13	-3.613	-1.039	-1.916
H14	-2.523	-0.437	-3.155
H15	0.866	-2.039	0.064
H16	2.147	-0.849	2.058
H17	2.738	0.376	-0.275
H18	2.932	1.362	1.173
H19	1.176	2.754	0.500
H20	0.926	1.790	-0.955
H21	-1.084	1.696	0.848
H22	0.856	1.413	2.708
H23	-0.262	0.013	2.725

Bonds of each atom but hydrogen, with their lengths:
C1: C2 1.500, H12 1.084, H13 1.088, H14 1.088
C2: C1 1.500, O3 1.198, O4 1.360
O3: C2 1.198
O4: C2 1.360, C5 1.376
C5: O4 1.376, C6 1.341, C10 1.505
C6: C5 1.341, C7 1.518, H15 1.073
C7: C6 1.518, C8 1.554, C11 1.537, H16 1.087
C8: C7 1.554, C9 1.553, H17 1.087, H18 1.089
C9: C8 1.553, C10 1.555, H19 1.090, H20 1.088
C10: C5 1.505, C9 1.555, C11 1.535, H21 1.086
C11: C7 1.537, C10 1.535, H22 1.091, H23 1.089

Double bonds: C2=O3, C5=C6

SMILES: CC(=O)OC1=C[C@H]2CC[C@@H]1C2

---

atom	x (Å)	y (Å)	z (Å)
C1	2.385	-0.276	1.935
O2	1.166	-0.974	1.805
C3	0.061	-0.157	2.111
C4	-1.200	-0.861	1.646
N5	-1.366	-0.880	0.206
C6	-0.519	-1.783	-0.546
C7	-1.836	0.287	-0.353
C8	-1.563	0.897	-1.524
C9	-0.450	0.627	-2.506
C10	0.785	1.338	-2.016
O11	1.611	0.877	-1.269
O12	0.853	2.607	-2.469
H13	2.514	0.104	2.954
H14	3.184	-0.977	1.712
H15	2.430	0.557	1.229
H16	0.148	0.809	1.598
H17	0.015	0.032	3.193
H18	-2.064	-0.356	2.081
H19	-1.188	-1.888	2.013
H20	0.472	-1.376	-0.756
H21	-1.021	-2.039	-1.479
H22	-0.393	-2.692	0.037
H23	-2.587	0.762	0.270
H24	-2.155	1.778	-1.730
H25	-0.202	-0.425	-2.600
H26	-0.719	1.016	-3.485
H27	1.634	2.998	-2.058

Bonds of each atom but hydrogen, with their lengths:
C1: O2 1.411, H13 1.095, H14 1.086, H15 1.093
O2: C1 1.411, C3 1.408
C3: O2 1.408, C4 1.517, H16 1.097, H17 1.099
C4: C3 1.517, N5 1.450, H18 1.091, H19 1.091
N5: C4 1.450, C6 1.449, C7 1.377
C6: N5 1.449, H20 1.092, H21 1.090, H22 1.087
C7: N5 1.377, C8 1.348, H23 1.085
C8: C7 1.348, C9 1.509, H24 1.081
C9: C8 1.509, C10 1.507, H25 1.085, H26 1.087
C10: C9 1.507, O11 1.205, O12 1.349
O11: C10 1.205
O12: C10 1.349, H27 0.965

Double bonds: C7=C8, C10=O11

SMILES: COCCN(C)/C=C\CC(=O)O

---

atom	x (Å)	y (Å)	z (Å)
C1	1.077	-2.643	1.318
C2	-0.189	-2.871	0.976
C3	-1.153	-1.798	0.563
O4	-0.542	-0.533	0.648
C5	-1.161	0.428	-0.226
C6	-0.619	1.788	0.045
C7	0.531	2.351	-0.385
N8	1.578	1.851	-1.118
C9	1.532	0.528	-1.697
C10	2.355	2.808	-1.876
C11	-2.401	-1.909	1.447
N12	-2.502	-0.949	2.392
O13	-3.199	-2.812	1.291
H14	1.721	-3.457	1.613
H15	1.483	-1.642	1.310
H16	-0.608	-3.870	0.994
H17	-1.494	-1.998	-0.459
H18	-0.999	0.107	-1.256
H19	-2.240	0.428	-0.047
H20	-1.201	2.408	0.713
H21	0.710	3.373	-0.073
H22	0.892	0.482	-2.587
H23	2.541	0.248	-1.994
H24	1.177	-0.187	-0.960
H25	2.446	3.735	-1.314
H26	3.353	2.410	-2.050
H27	1.902	3.036	-2.848
H28	-3.236	-1.020	3.071
H29	-1.751	-0.294	2.507

Bonds of each atom but hydrogen, with their lengths:
C1: C2 1.331, H14 1.079, H15 1.080
C2: C1 1.331, C3 1.500, H16 1.083
C3: C2 1.500, O4 1.407, C11 1.533, H17 1.096
O4: C3 1.407, C5 1.439
C5: O4 1.439, C6 1.489, H18 1.091, H19 1.094
C6: C5 1.489, C7 1.351, H20 1.081
C7: C6 1.351, N8 1.372, H21 1.083
N8: C7 1.372, C9 1.445, C10 1.447
C9: N8 1.445, H22 1.097, H23 1.088, H24 1.086
C10: N8 1.447, H25 1.088, H26 1.088, H27 1.096
C11: C3 1.533, N12 1.351, O13 1.215
N12: C11 1.351, H28 1.002, H29 1.003
O13: C11 1.215

Double bonds: C1=C2, C6=C7, C11=O13

SMILES: C=C[C@H](OC/C=C\N(C)C)C(N)=O

---

atom	x (Å)	y (Å)	z (Å)
C1	-2.005	0.631	2.275
O2	-1.243	0.471	1.088
C3	-0.327	-0.590	1.162
O4	0.707	-0.336	2.067
C5	0.164	-0.821	-0.263
O6	-0.978	-1.074	-1.081
C7	1.011	0.326	-0.809
B8	1.395	0.189	-2.351
O9	2.495	0.810	-2.870
O10	0.647	-0.523	-3.222
H11	-1.357	0.839	3.126
H12	-2.673	1.469	2.109
H13	-2.589	-0.269	2.479
H14	-0.827	-1.488	1.533
H15	1.186	0.434	1.751
H16	0.743	-1.745	-0.267
H17	-1.621	-0.395	-0.852
H18	0.465	1.266	-0.670
H19	1.930	0.405	-0.221
H20	3.001	1.289	-2.216
H21	-0.122	-0.891	-2.768

Bonds of each atom but hydrogen, with their lengths:
C1: O2 1.420, H11 1.090, H12 1.084, H13 1.092
O2: C1 1.420, C3 1.404
C3: O2 1.404, O4 1.397, C5 1.525, H14 1.093
O4: C3 1.397, H15 0.960
C5: C3 1.525, O6 1.427, C7 1.527, H16 1.090
O6: C5 1.427, H17 0.963
C7: C5 1.527, B8 1.595, H18 1.096, H19 1.094
B8: C7 1.595, O9 1.366, O10 1.351
O9: B8 1.366, H20 0.956
O10: B8 1.351, H21 0.966

SMILES: CO[C@H](O)[C@@H](O)CB(O)O